# Calculated conformers (isolated molecules, atoms numbered as in the SMILES, hydrogens last, from a machine-learned potential, ±0.1 kcal/mol)

## C=C/C(=C/c1cccs1)C1CC1

conformer,shape,energy above the lowest (kcal/mol)
1,C1-C2-C3-C4 -170°; C3-C4-C5-C6 174°; C2-C3-C10-C11 123°,0.00
2,C1-C2-C3-C4 175°; C3-C4-C5-C6 25°; C2-C3-C10-C11 -63°,0.38
3,C1-C2-C3-C4 -34°; C3-C4-C5-C6 174°; C2-C3-C10-C11 123°,2.49
4,C1-C2-C3-C4 -35°; C3-C4-C5-C6 -27°; C2-C3-C10-C11 62°,2.85
5,C1-C2-C3-C4 40°; C3-C4-C5-C6 -36°; C2-C3-C10-C11 -49°,3.18

## C=C/C(=C\c1cccs1)C1CC1

conformer,shape,energy above the lowest (kcal/mol)
1,C1-C2-C3-C4 -170°; C3-C4-C5-C6 35°; C2-C3-C10-C11 -85°,0.00
2,C1-C2-C3-C4 171°; C3-C4-C5-C6 168°; C2-C3-C10-C11 84°,0.07
3,C1-C2-C3-C4 -63°; C3-C4-C5-C6 -178°; C2-C3-C10-C11 -151°,3.87
4,C1-C2-C3-C4 54°; C3-C4-C5-C6 25°; C2-C3-C10-C11 78°,4.91